**Electron affinities of radicals, computed (isolated molecules, 298.15 K, from a machine-learned potential, ±2 kJ/mol)**

radical,anion,electron affinity (kJ/mol)
CC=CC(=O)[CH]SC,CC=CC(=O)[CH-]SC,179
[CH2]C(=O)OC(CC)COC,[CH2-]C(=O)OC(CC)COC,184
[CH2]C(=O)OCNS(=O)(=O)c1cccc(Br)c1,[CH2-]C(=O)OCNS(=O)(=O)c1cccc(Br)c1,247
[CH2]S(=O)(=O)c1csc(OC(C)=O)n1,[CH2-]S(=O)(=O)c1csc(OC(C)=O)n1,255
[CH2]S(=O)(=O)c1ccc(OCc2nnc([N+](=O)[O-])nc2N)cc1,[CH2-]S(=O)(=O)c1ccc(OCc2nnc([N+](=O)[O-])nc2N)cc1,260
CC(=O)OC[N]S(=O)(=O)c1cccc(Br)c1,CC(=O)OC[N-]S(=O)(=O)c1cccc(Br)c1,367
N#Cc1cccc(C(=O)[N]CBr)c1,N#Cc1cccc(C(=O)[N-]CBr)c1,376
CS(=O)(=O)c1ccc(OCc2nnc([N+](=O)[O-])nc2[NH])cc1,CS(=O)(=O)c1ccc(OCc2nnc([N+](=O)[O-])nc2[NH-])cc1,423